**Isomers, calculated (gas phase, 298.15 K)**

C4H6BNO3 (±0.008 eV):

isomer: relative enthalpy (eV)
N#C[C@@H](O)/C=C\B(O)O: 0.030
N#C[C@@H](O)/C=C/B(O)O: 0.000

C5H7NO5 (±0.009 eV):

COCC(=O)/C=C(/O)[N+](=O)[O-]: 0.374
COCC(=O)/C=C(\O)[N+](=O)[O-]: 0.000

C13H17N5O3S2 (±0.014 eV):

O=S(=O)(c1cncnn1)[C@@]1([C@H](O)c2ncc[nH]2)CCCSCC1: 0.018
O=S(=O)(c1cncnn1)[C@@]1([C@@H](O)c2ncc[nH]2)CCCSCC1: 0.000

C9H7FN2O (±0.02 eV):

Nc1ccc(-c2cc(F)no2)cc1: 2.093
Nc1cc(-c2ccc(F)cc2)no1: 1.954
CC(=O)c1ccc2nc(F)[nH]c2c1: 0.366
CC(=O)c1nc2ccc(F)cc2[nH]1: 0.271
NC(=O)c1c[nH]c2cc(F)ccc12: 0.000

C7H11BrO4 (±0.01 eV):

CO[C@@]1(C(=O)O)CCO[C@@H](Br)C1: 0.013
CO[C@@]1(C(=O)O)CCO[C@H](Br)C1: 0.000

C9H14F3N (±0.01 eV):

C=C[C@@H](N/C=C\C(F)(F)F)C(C)C: 0.025
C=C[C@@H](N/C=C/C(F)(F)F)C(C)C: 0.000

C9H6N2O (±0.02 eV):

C#Cc1cnnc([C@@H](O)C#C)c1: 0.713
C#Cn1ccnc1C#CC(C)=O: 0.000

C8H12O3S (±0.01 eV):

C[S@@](=O)[C@@H](CO)Cc1ccco1: 0.063
C[S@@](=O)[C@H](CO)Cc1ccco1: 0.000